Bond dissociation enthalpy by substituent (computed, isolated molecules, 298.15 K, machine-learned potential, ±2 kJ/mol)

substituent: molecule; product; bond dissociation enthalpy (kJ/mol)
- H: c1ccc(C2CC2)nc1; [c]1ccc(C2CC2)nc1 + [H]; 469
- acetamido: CC(=O)Nc1cccc(C2CC2)n1; CC(=O)Nc1[c]ccc(C2CC2)n1 + [H]; 473
- amino: Nc1cccc(C2CC2)n1; Nc1[c]ccc(C2CC2)n1 + [H]; 475
- hydroxymethyl: OCc1cccc(C2CC2)n1; OCc1[c]ccc(C2CC2)n1 + [H]; 476
- formyl: O=Cc1cccc(C2CC2)n1; O=Cc1[c]ccc(C2CC2)n1 + [H]; 477
- methylthio: CSc1cccc(C2CC2)n1; CSc1[c]ccc(C2CC2)n1 + [H]; 477
- mercapto: Sc1cccc(C2CC2)n1; Sc1[c]ccc(C2CC2)n1 + [H]; 478
- chloro: Clc1cccc(C2CC2)n1; Clc1[c]ccc(C2CC2)n1 + [H]; 481